## Calculated reaction enthalpies from bond strengths (gas phase, 298.15 K, bond dissociation enthalpies in kJ/mol, machine-learned potential, ±1.9 kJ/mol)

C=NOC(=O)CF + hydrogen chloride (Cl) → C=NOC(=O)C(F)Cl + hydrogen ([H][H])
Broken: C-H in C=NOC(=O)CF 393.7, Cl-H in hydrogen chloride (Cl) 431.1
Formed: C-Cl in C=NOC(=O)C(F)Cl 313.0, H-H in hydrogen ([H][H]) 435.4
ΔH = 824.8 - 748.4 = 76.4 kJ/mol

C=NOC(=O)CN + hydrogen bromide (Br) → C=NOC(=O)CBr + ammonia (N)
Broken: C-N in C=NOC(=O)CN 345.8, Br-H in hydrogen bromide (Br) 364.7
Formed: C-Br in C=NOC(=O)CBr 262.1, N-H in ammonia (N) 448.6
ΔH = 710.5 - 710.7 = -0.2 kJ/mol

C=NOC(=O)CP(C)C + chloromethane (CCl) → methane (C) + C=NOC(=O)CP(C)CCl
Broken: H-C in C=NOC(=O)CP(C)C 409.4, C-Cl in chloromethane (CCl) 349.7
Formed: H-C in methane (C) 438.0, C-Cl in C=NOC(=O)CP(C)CCl 329.5
ΔH = 759.1 - 767.5 = -8.4 kJ/mol